Computed conformers (isolated molecules, atoms numbered as in the SMILES, hydrogens last, machine-learned potential, ±0.004 eV)

CC(=O)Nc1cscc1C(C)=O:

| conformer | shape | relative energy (eV) |
| --- | --- | --- |
| 1 | C1-C2-N4-C5 178°; C2-N4-C5-C6 1°; C8-C9-C10-C11 0°; hydrogen bond N4-H···O12 1.93 Å | 0.000 |
| 2 | C1-C2-N4-C5 -1°; C2-N4-C5-C6 0°; C8-C9-C10-C11 0°; hydrogen bond N4-H···O12 1.91 Å | 0.283 |

C=C(C)COCOCCl:

| conformer | shape | relative energy (eV) |
| --- | --- | --- |
| 1 | C1-C2-C4-O5 125°; C2-C4-O5-C6 174°; C4-O5-C6-O7 -71°; O5-C6-O7-C8 -63°; C6-O7-C8-Cl9 -73° | 0.000 |
| 2 | C1-C2-C4-O5 8°; C2-C4-O5-C6 84°; C4-O5-C6-O7 74°; O5-C6-O7-C8 64°; C6-O7-C8-Cl9 73° | 0.003 |
| 3 | C1-C2-C4-O5 120°; C2-C4-O5-C6 -71°; C4-O5-C6-O7 -68°; O5-C6-O7-C8 -65°; C6-O7-C8-Cl9 94° | 0.045 |
| 4 | C1-C2-C4-O5 129°; C2-C4-O5-C6 -69°; C4-O5-C6-O7 177°; O5-C6-O7-C8 -62°; C6-O7-C8-Cl9 -70° | 0.073 |
| 5 | C1-C2-C4-O5 -126°; C2-C4-O5-C6 -176°; C4-O5-C6-O7 -175°; O5-C6-O7-C8 63°; C6-O7-C8-Cl9 70° | 0.108 |